**Computed isomers (gas phase, 298.15 K)**

C7H13NO2S (±2 kJ/mol):

| isomer | relative enthalpy (kJ/mol) |
| --- | --- |
| CS[C@@H]1CN(C(C)=O)CCO1 | 0.0 |
| CSN1CC[C@@H](OC(C)=O)C1 | 16.2 |
| C[C@@H](S)O[C@@H]1CNC[C@H]1C=O | 77.2 |
| C=C[C@@H]1CCN(S(C)(=O)=O)C1 | 77.4 |
| C=C([C@@H]1CCNC1)S(C)(=O)=O | 109.9 |

C14H21F3N2 (±1.2 kJ/mol):

| isomer | relative enthalpy (kJ/mol) |
| --- | --- |
| CC(C)(C)[C@@]1(C(F)(F)F)CCC[C@@H]2[C@@H]1CCN2C#N | 0.0 |
| CC(C)(C)[C@@]1(C(F)(F)F)CCC[C@H]2[C@@H]1CCN2C#N | 6.5 |
| CC(C)(C)[C@@]1(C(F)(F)F)CCC[C@@H]2[C@H]1CCN2C#N | 7.8 |
| CC(C)(C)[C@@]1(C(F)(F)F)CCC[C@H]2[C@H]1CCN2C#N | 18.6 |

C4H9NO2 (±1.4 kJ/mol):

| isomer | relative enthalpy (kJ/mol) |
| --- | --- |
| CC(C)NC(=O)O | 0.0 |
| CC(=O)[C@@H](O)CN | 112.5 |

C7H12ClNO (±0.8 kJ/mol):

| isomer | relative enthalpy (kJ/mol) |
| --- | --- |
| C=C(C)C/N=C(\CCl)OC | 0.0 |
| C=C(C)C/N=C(/CCl)OC | 16.6 |

C9H18Si (±1.9 kJ/mol):

| isomer | relative enthalpy (kJ/mol) |
| --- | --- |
| CC(C)CC#C[Si](C)(C)C | 0.0 |
| C=C(C)[C@@H]1C[C@H]1[Si](C)(C)C | 16.1 |
| C/C(=C/[Si](C)(C)C)C1CC1 | 23.9 |
| CC(C)C#CC[Si](C)(C)C | 27.5 |

C7H12O3 (±0.8 kJ/mol):

| isomer | relative enthalpy (kJ/mol) |
| --- | --- |
| O=C[C@@H](/C=C\CO)CCO | 0.0 |
| O=C[C@@H](/C=C/CO)CCO | 5.1 |

C4H7FN2O2 (±0.8 kJ/mol):

| isomer | relative enthalpy (kJ/mol) |
| --- | --- |
| O=[N+]([O-])NC/C=C/CF | 0.0 |
| O=[N+]([O-])NC/C=C\CF | 4.7 |

C5H10O3 (±1.5 kJ/mol):

| isomer | relative enthalpy (kJ/mol) |
| --- | --- |
| CCOC(=O)OCC | 0.0 |
| CCOC(=O)[C@@H](C)O | 9.1 |
| CCCOC(=O)OC | 12.9 |
| CCOC(=O)CCO | 14.9 |
| C[C@@H](O)[C@H](O)[C@@H]1CO1 | 160.4 |
| CO[C@@H]1O[C@H]1CCO | 201.9 |
| CC(=O)C[C@@H](C)OO | 282.1 |
| CC(C)[C@@H]1COOO1 | 524.8 |